# Acidities, calculated (isolated molecules, 298.15 K, machine-learned potential, ±0.6 kcal/mol)

## COC(=O)c1cncc(O)c1

| ion formed | atom | deprotonation enthalpy (kcal/mol) |
| --- | --- | --- |
| COC(=O)c1cncc([O-])c1 | O | 337.6 |

## COC(=O)c1cncc(OC(C)=O)c1

| ion formed | atom | deprotonation enthalpy (kcal/mol) |
| --- | --- | --- |
| [CH2-]C(=O)Oc1cncc(C(=O)OC)c1 | C | 355.2 |

## COC(=O)c1cncc(S(C)(=O)=O)c1

| ion formed | atom | deprotonation enthalpy (kcal/mol) |
| --- | --- | --- |
| [CH2-]S(=O)(=O)c1cncc(C(=O)OC)c1 | C | 355.0 |

## COC(=O)c1cncc(S)c1

| ion formed | atom | deprotonation enthalpy (kcal/mol) |
| --- | --- | --- |
| COC(=O)c1cncc([S-])c1 | S | 329.8 |